**Tautomers (calculated, gas phase, 298.15 K, machine-learned potential, ±0.02 eV)**

{"tautomer_a": "COC(=O)CNC(=O)NC=C(C)O", "tautomer_b": "COC(=O)CNC(=O)NCC(C)=O", "delta_h_a_to_b_ev": -0.315, "delta_g_a_to_b_ev": -0.370, "b_at_equilibrium": ">99"}
{"tautomer_a": "COC(O)=CN=C(O)NC=C(C)O", "tautomer_b": "COC(=O)CNC(=O)NCC(C)=O", "delta_h_a_to_b_ev": -1.963, "delta_g_a_to_b_ev": -2.027, "b_at_equilibrium": ">99"}
{"tautomer_a": "COC(=O)CNC(O)=NC=C(C)O", "tautomer_b": "COC(=O)CNC(=O)NCC(C)=O", "delta_h_a_to_b_ev": -0.902, "delta_g_a_to_b_ev": -0.970, "b_at_equilibrium": ">99"}
{"tautomer_a": "COC(O)=CN=C(O)NCC(C)=O", "tautomer_b": "COC(=O)CNC(=O)NCC(C)=O", "delta_h_a_to_b_ev": -1.667, "delta_g_a_to_b_ev": -1.721, "b_at_equilibrium": ">99"}